Computed bond strengths (isolated molecules, 298.15 K, from a machine-learned potential, ±1.9 kJ/mol)

**C=CC1(S)CC1**

{"bond": "C-C", "radicals_formed": "vinyl radical ([CH]=C) + S[C]1CC1", "bond_dissociation_enthalpy_kj_per_mol": 430.6}
{"bond": "C-S", "radicals_formed": "C=C[C]1CC1 + sulfanyl radical ([SH])", "bond_dissociation_enthalpy_kj_per_mol": 295.7}
{"bond": "C-H", "radicals_formed": "[CH]=CC1(S)CC1 + hydrogen atom ([H])", "bond_dissociation_enthalpy_kj_per_mol": 465.5}
{"bond": "C-H", "radicals_formed": "C=[C]C1(S)CC1 + hydrogen atom ([H])", "bond_dissociation_enthalpy_kj_per_mol": 451.9}
{"bond": "S-H", "radicals_formed": "C=CC1([S])CC1 + hydrogen atom ([H])", "bond_dissociation_enthalpy_kj_per_mol": 352.1}
{"bond": "C-H", "radicals_formed": "C=CC1(S)[CH]C1 + hydrogen atom ([H])", "bond_dissociation_enthalpy_kj_per_mol": 455.7}

**COCC(=O)OC(C)=O**

{"bond": "C-O", "radicals_formed": "methyl radical ([CH3]) + CC(=O)OC(=O)C[O]", "bond_dissociation_enthalpy_kj_per_mol": 352.2}
{"bond": "C-O", "radicals_formed": "methoxy radical (C[O]) + [CH2]C(=O)OC(C)=O", "bond_dissociation_enthalpy_kj_per_mol": 332.4}
{"bond": "C-C", "radicals_formed": "[CH2]OC + CC(=O)O[C]=O", "bond_dissociation_enthalpy_kj_per_mol": 354.6}
{"bond": "C-O", "radicals_formed": "COC[C]=O + CC([O])=O", "bond_dissociation_enthalpy_kj_per_mol": 373.5}
{"bond": "C-O", "radicals_formed": "COCC([O])=O + acetyl radical (C[C]=O)", "bond_dissociation_enthalpy_kj_per_mol": 383.4}
{"bond": "C-C", "radicals_formed": "COCC(=O)O[C]=O + methyl radical ([CH3])", "bond_dissociation_enthalpy_kj_per_mol": 385.0}
{"bond": "C-H", "radicals_formed": "[CH2]OCC(=O)OC(C)=O + hydrogen atom ([H])", "bond_dissociation_enthalpy_kj_per_mol": 407.9}
{"bond": "C-H", "radicals_formed": "CO[CH]C(=O)OC(C)=O + hydrogen atom ([H])", "bond_dissociation_enthalpy_kj_per_mol": 359.7}
{"bond": "C-H", "radicals_formed": "[CH2]C(=O)OC(=O)COC + hydrogen atom ([H])", "bond_dissociation_enthalpy_kj_per_mol": 413.2}

**FC(F)n1cccn1**

{"bond": "C-F", "radicals_formed": "fluorine atom ([F]) + F[CH]n1cccn1", "bond_dissociation_enthalpy_kj_per_mol": 496.0}
{"bond": "C-N", "radicals_formed": "F[CH]F + C1=C[N]N=C1", "bond_dissociation_enthalpy_kj_per_mol": 422.2}
{"bond": "C-H", "radicals_formed": "F[C](F)n1cccn1 + hydrogen atom ([H])", "bond_dissociation_enthalpy_kj_per_mol": 435.3}
{"bond": "C-H", "radicals_formed": "FC(F)n1[c]ccn1 + hydrogen atom ([H])", "bond_dissociation_enthalpy_kj_per_mol": 506.5}
{"bond": "C-H", "radicals_formed": "FC(F)n1c[c]cn1 + hydrogen atom ([H])", "bond_dissociation_enthalpy_kj_per_mol": 505.6}
{"bond": "C-H", "radicals_formed": "FC(F)n1cc[c]n1 + hydrogen atom ([H])", "bond_dissociation_enthalpy_kj_per_mol": 493.4}

**Nc1nnc(N)o1**

{"bond": "C-N", "radicals_formed": "amino radical ([NH2]) + Nc1nn[c]o1", "bond_dissociation_enthalpy_kj_per_mol": 483.0}
{"bond": "N-H", "radicals_formed": "[NH]c1nnc(N)o1 + hydrogen atom ([H])", "bond_dissociation_enthalpy_kj_per_mol": 355.8}

**OC1CCCSCCC1**

{"bond": "C-O", "radicals_formed": "hydroxyl radical ([OH]) + [CH]1CCCSCCC1", "bond_dissociation_enthalpy_kj_per_mol": 381.3}
{"bond": "O-H", "radicals_formed": "[O]C1CCCSCCC1 + hydrogen atom ([H])", "bond_dissociation_enthalpy_kj_per_mol": 436.9}
{"bond": "C-H", "radicals_formed": "O[C]1CCCSCCC1 + hydrogen atom ([H])", "bond_dissociation_enthalpy_kj_per_mol": 383.4}
{"bond": "C-H", "radicals_formed": "OC1[CH]CCSCCC1 + hydrogen atom ([H])", "bond_dissociation_enthalpy_kj_per_mol": 407.9}
{"bond": "C-H", "radicals_formed": "OC1C[CH]CSCCC1 + hydrogen atom ([H])", "bond_dissociation_enthalpy_kj_per_mol": 400.4}
{"bond": "C-H", "radicals_formed": "OC1CC[CH]SCCC1 + hydrogen atom ([H])", "bond_dissociation_enthalpy_kj_per_mol": 375.8}

**2-methoxypyridine (COc1ccccn1)**

{"bond": "C-O", "radicals_formed": "methyl radical ([CH3]) + [O]c1ccccn1", "bond_dissociation_enthalpy_kj_per_mol": 308.4}
{"bond": "C-O", "radicals_formed": "methoxy radical (C[O]) + [c]1ccccn1", "bond_dissociation_enthalpy_kj_per_mol": 437.1}
{"bond": "C-H", "radicals_formed": "[CH2]Oc1ccccn1 + hydrogen atom ([H])", "bond_dissociation_enthalpy_kj_per_mol": 411.6}
{"bond": "C-H", "radicals_formed": "COc1[c]cccn1 + hydrogen atom ([H])", "bond_dissociation_enthalpy_kj_per_mol": 479.4}
{"bond": "C-H", "radicals_formed": "COc1c[c]ccn1 + hydrogen atom ([H])", "bond_dissociation_enthalpy_kj_per_mol": 469.9}
{"bond": "C-H", "radicals_formed": "COc1cc[c]cn1 + hydrogen atom ([H])", "bond_dissociation_enthalpy_kj_per_mol": 479.6}
{"bond": "C-H", "radicals_formed": "COc1ccc[c]n1 + hydrogen atom ([H])", "bond_dissociation_enthalpy_kj_per_mol": 451.7}

**C=CCC(C#N)CBr**

{"bond": "C-C", "radicals_formed": "vinyl radical ([CH]=C) + [CH2]C(C#N)CBr", "bond_dissociation_enthalpy_kj_per_mol": 430.1}
{"bond": "C-C", "radicals_formed": "allyl radical ([CH2]C=C) + N#C[CH]CBr", "bond_dissociation_enthalpy_kj_per_mol": 283.2}
{"bond": "C-C", "radicals_formed": "C=CC[CH]CBr + [C]#N", "bond_dissociation_enthalpy_kj_per_mol": 481.2}
{"bond": "C-C", "radicals_formed": "C=CC[CH]C#N + [CH2]Br", "bond_dissociation_enthalpy_kj_per_mol": 340.7}
{"bond": "C-Br", "radicals_formed": "[CH2]C(C#N)CC=C + bromine atom ([Br])", "bond_dissociation_enthalpy_kj_per_mol": 298.7}
{"bond": "C-H", "radicals_formed": "[CH]=CCC(C#N)CBr + hydrogen atom ([H])", "bond_dissociation_enthalpy_kj_per_mol": 467.0}
{"bond": "C-H", "radicals_formed": "C=[C]CC(C#N)CBr + hydrogen atom ([H])", "bond_dissociation_enthalpy_kj_per_mol": 455.8}
{"bond": "C-H", "radicals_formed": "C=C[CH]C(C#N)CBr + hydrogen atom ([H])", "bond_dissociation_enthalpy_kj_per_mol": 367.2}
{"bond": "C-H", "radicals_formed": "C=CC[C](C#N)CBr + hydrogen atom ([H])", "bond_dissociation_enthalpy_kj_per_mol": 375.3}
{"bond": "C-H", "radicals_formed": "C=CCC(C#N)[CH]Br + hydrogen atom ([H])", "bond_dissociation_enthalpy_kj_per_mol": 418.8}

**NCNC(=O)C(N)S**

{"bond": "C-N", "radicals_formed": "amino radical ([NH2]) + [CH2]NC(=O)C(N)S", "bond_dissociation_enthalpy_kj_per_mol": 345.4}
{"bond": "C-N", "radicals_formed": "[CH2]N + [NH]C(=O)C(N)S", "bond_dissociation_enthalpy_kj_per_mol": 398.9}
{"bond": "C-N", "radicals_formed": "[NH]CN + NC(S)[C]=O", "bond_dissociation_enthalpy_kj_per_mol": 418.0}
{"bond": "C-C", "radicals_formed": "NCN[C]=O + N[CH]S", "bond_dissociation_enthalpy_kj_per_mol": 331.3}
{"bond": "C-N", "radicals_formed": "NCNC(=O)[CH]S + amino radical ([NH2])", "bond_dissociation_enthalpy_kj_per_mol": 309.1}
{"bond": "C-S", "radicals_formed": "N[CH]C(=O)NCN + sulfanyl radical ([SH])", "bond_dissociation_enthalpy_kj_per_mol": 261.9}
{"bond": "N-H", "radicals_formed": "[NH]CNC(=O)C(N)S + hydrogen atom ([H])", "bond_dissociation_enthalpy_kj_per_mol": 427.7}
{"bond": "C-H", "radicals_formed": "N[CH]NC(=O)C(N)S + hydrogen atom ([H])", "bond_dissociation_enthalpy_kj_per_mol": 389.1}
{"bond": "N-H", "radicals_formed": "NC[N]C(=O)C(N)S + hydrogen atom ([H])", "bond_dissociation_enthalpy_kj_per_mol": 462.3}
{"bond": "C-H", "radicals_formed": "NCNC(=O)[C](N)S + hydrogen atom ([H])", "bond_dissociation_enthalpy_kj_per_mol": 339.0}
{"bond": "N-H", "radicals_formed": "[NH]C(S)C(=O)NCN + hydrogen atom ([H])", "bond_dissociation_enthalpy_kj_per_mol": 427.0}
{"bond": "S-H", "radicals_formed": "NCNC(=O)C(N)[S] + hydrogen atom ([H])", "bond_dissociation_enthalpy_kj_per_mol": 373.0}